Reaction enthalpies from bond strengths (calculated, isolated molecules, 298.15 K, bond dissociation enthalpies in kcal/mol, ±0.6 kcal/mol)

Cc1cccnc1S(C)(=O)=O + chlorine (ClCl) -> CS(=O)(=O)c1ncccc1Cl + chloromethane (CCl): ΔH -13.5 kcal/mol
  broken: C-C in Cc1cccnc1S(C)(=O)=O 107.0, Cl-Cl in chlorine (ClCl) 57.8
  formed: C-Cl in CS(=O)(=O)c1ncccc1Cl 94.7, C-Cl in chloromethane (CCl) 83.6

CC(=O)Oc1ccc(C2CC2)s1 + bromine (BrBr) -> Brc1ccc(C2CC2)s1 + CC(=O)OBr: ΔH 19.3 kcal/mol
  broken: C-O in CC(=O)Oc1ccc(C2CC2)s1 99.4, Br-Br in bromine (BrBr) 46.0
  formed: C-Br in Brc1ccc(C2CC2)s1 83.6, O-Br in CC(=O)OBr 42.5

CCC(=O)OO + ammonia (N) -> NCCC(=O)OO + hydrogen ([H][H]): ΔH 18.2 kcal/mol
  broken: C-H in CCC(=O)OO 102.2, N-H in ammonia (N) 107.2
  formed: C-N in NCCC(=O)OO 87.1, H-H in hydrogen ([H][H]) 104.1